Calculated electron affinities of radicals (gas phase, 298.15 K, ±0.4 kcal/mol)

{"radical": "CN(C)[CH]C(=O)F", "anion": "CN(C)[CH-]C(=O)F", "electron_affinity_kcal_per_mol": 34.1}